**Enthalpies of homolysis (computed, gas phase, 298.15 K, some bonds left out, ±0.5 kcal/mol)**

**O=C(O)C1CCCC1Cl**

| bond | radicals formed | enthalpy of homolysis (kcal/mol) |
| --- | --- | --- |
| C-O | O=[C]C1CCCC1Cl + [OH] | 109.1 |
| C-C | O=[C]O + ClC1[CH]CCC1 | 87.5 |
| C-Cl | O=C(O)C1[CH]CCC1 + [Cl] | 82.7 |
| O-H | [O]C(=O)C1CCCC1Cl + [H] | 109.6 |
| C-H | O=C(O)[C]1CCCC1Cl + [H] | 89.3 |
| C-H | O=C(O)C1[CH]CCC1Cl + [H] | 96.8 |
| C-H | O=C(O)C1C[CH]CC1Cl + [H] | 97.3 |
| C-H | O=C(O)C1CC[CH]C1Cl + [H] | 96.0 |
| C-H | O=C(O)C1CCC[C]1Cl + [H] | 95.3 |

**O=C(NCC1CC1)OCCl**

| bond | radicals formed | enthalpy of homolysis (kcal/mol) |
| --- | --- | --- |
| C-N | O=[C]OCCl + [NH]CC1CC1 | 102.0 |
| C-N | [NH]C(=O)OCCl + [CH2]C1CC1 | 93.8 |
| C-C | [CH2]NC(=O)OCCl + [CH]1CC1 | 93.2 |
| C-O | O=[C]NCC1CC1 + [O]CCl | 94.9 |
| C-O | [O]C(=O)NCC1CC1 + [CH2]Cl | 85.1 |
| C-Cl | [CH2]OC(=O)NCC1CC1 + [Cl] | 81.3 |
| N-H | O=C([N]CC1CC1)OCCl + [H] | 109.3 |
| C-H | O=C(N[CH]C1CC1)OCCl + [H] | 92.9 |
| C-H | O=C(NC[C]1CC1)OCCl + [H] | 107.2 |
| C-H | O=C(NCC1[CH]C1)OCCl + [H] | 107.4 |
| C-H | O=C(NCC1CC1)O[CH]Cl + [H] | 96.9 |

**CC(C)CCC(=O)OO**

| bond | radicals formed | enthalpy of homolysis (kcal/mol) |
| --- | --- | --- |
| C-C | [CH3] + C[CH]CCC(=O)OO | 88.6 |
| C-C | C[CH]C + [CH2]CC(=O)OO | 88.5 |
| C-C | [CH2]C(C)C + [CH2]C(=O)OO | 86.6 |
| C-O | CC(C)CC[C]=O + [O]O | 83.1 |
| O-O | CC(C)CCC([O])=O + [OH] | 46.2 |
| C-H | [CH2]C(C)CCC(=O)OO + [H] | 101.9 |
| C-H | C[C](C)CCC(=O)OO + [H] | 97.2 |
| C-H | CC(C)[CH]CC(=O)OO + [H] | 100.3 |
| C-H | CC(C)C[CH]C(=O)OO + [H] | 93.6 |
| O-H | CC(C)CCC(=O)O[O] + [H] | 96.8 |

**CSc1cc(C(C)C)[nH]n1**

| bond | radicals formed | enthalpy of homolysis (kcal/mol) |
| --- | --- | --- |
| C-S | [CH3] + CC(C)c1cc([S])n[nH]1 | 67.8 |
| C-S | C[S] + CC(C)c1c[c]n[nH]1 | 91.3 |
| C-C | CSc1c[c][nH]n1 + C[CH]C | 108.7 |
| C-C | C[CH]c1cc(SC)n[nH]1 + [CH3] | 76.8 |
| C-H | [CH2]Sc1cc(C(C)C)[nH]n1 + [H] | 94.7 |
| C-H | CSc1[c]c(C(C)C)[nH]n1 + [H] | 120.8 |
| C-H | CSc1cc([C](C)C)[nH]n1 + [H] | 85.8 |
| C-H | [CH2]C(C)c1cc(SC)n[nH]1 + [H] | 101.8 |
| N-H | CSC1=N[N]C(C(C)C)=C1 + [H] | 94.9 |

**CCc1cc(S(C)(=O)=O)ccn1**

| bond | radicals formed | enthalpy of homolysis (kcal/mol) |
| --- | --- | --- |
| C-C | [CH3] + [CH2]c1cc(S(C)(=O)=O)ccn1 | 79.2 |
| C-C | [CH2]C + CS(=O)(=O)c1c[c]ncc1 | 100.1 |
| C-S | CCc1c[c]ccn1 + C[S](=O)=O | 80.5 |
| C-S | CCc1cc([S](=O)=O)ccn1 + [CH3] | 72.0 |
| C-H | [CH2]Cc1cc(S(C)(=O)=O)ccn1 + [H] | 102.0 |
| C-H | C[CH]c1cc(S(C)(=O)=O)ccn1 + [H] | 87.4 |
| C-H | CCc1[c]c(S(C)(=O)=O)ccn1 + [H] | 114.2 |
| C-H | [CH2]S(=O)(=O)c1ccnc(CC)c1 + [H] | 104.5 |
| C-H | CCc1cc(S(C)(=O)=O)[c]cn1 + [H] | 115.1 |
| C-H | CCc1cc(S(C)(=O)=O)c[c]n1 + [H] | 107.5 |

**CCc1ccc(CN)nn1**

| bond | radicals formed | enthalpy of homolysis (kcal/mol) |
| --- | --- | --- |
| C-C | [CH3] + [CH2]c1ccc(CN)nn1 | 79.6 |
| C-C | [CH2]C + NCc1cc[c]nn1 | 100.4 |
| C-C | CCc1cc[c]nn1 + [CH2]N | 93.9 |
| C-N | [CH2]c1ccc(CC)nn1 + [NH2] | 75.5 |
| C-H | [CH2]Cc1ccc(CN)nn1 + [H] | 101.8 |
| C-H | C[CH]c1ccc(CN)nn1 + [H] | 88.3 |
| C-H | CCc1[c]cc(CN)nn1 + [H] | 110.5 |
| C-H | CCc1c[c]c(CN)nn1 + [H] | 110.8 |
| C-H | CCc1ccc([CH]N)nn1 + [H] | 77.0 |
| N-H | CCc1ccc(C[NH])nn1 + [H] | 99.6 |